Calculated positions (Å) and forces (eV/Å, ±0.009), one bond to hydrogen stretched or pressed. Atoms in the order of the SMILES, hydrogens last

molecule,bond,relaxed length (Å),length (Å),"force on H, away from its neighbour (eV/Å)",energy above the relaxed shape (eV)
CC(C)(C)CSC(=O)CCCl,C5–H21,1.10,1.20,-2.64,0.16

CC(C)(C)CSC(=O)CCCl

26
positions, forces
C -0.88 1.15 2.73 0.00 0.01 0.02
C -0.70 1.08 1.21 0.09 -0.10 0.03
C 0.79 1.19 0.87 -0.02 0.02 0.02
C -1.47 2.21 0.55 -0.01 0.01 -0.02
C -1.25 -0.28 0.78 1.19 -1.77 1.05
S -1.15 -0.62 -1.00 0.02 -0.01 0.10
C 0.28 -1.65 -1.05 0.00 0.01 -0.02
O 0.93 -1.97 -0.08 0.03 -0.03 -0.01
C 0.62 -2.13 -2.45 0.00 -0.02 0.00
C 2.10 -2.06 -2.70 0.01 -0.01 -0.03
Cl 2.65 -0.36 -2.77 0.00 0.01 0.00
H -1.93 1.06 3.01 0.00 0.00 0.00
H -0.51 2.11 3.11 0.00 0.01 -0.01
H -0.32 0.36 3.23 0.00 0.00 -0.01
H 0.95 1.15 -0.20 0.00 -0.01 -0.01
H 1.18 2.14 1.23 0.00 0.01 0.00
H 1.36 0.38 1.33 0.00 0.00 0.00
H -1.36 2.18 -0.53 0.00 0.00 0.00
H -2.54 2.14 0.79 -0.01 0.00 0.00
H -1.11 3.17 0.90 0.00 -0.02 0.00
H -0.66 -1.18 1.31 -1.31 1.96 -1.19
H -2.31 -0.36 1.04 0.01 -0.06 0.04
H 0.30 -3.17 -2.51 0.01 0.01 0.00
H 0.06 -1.56 -3.19 0.00 -0.01 0.01
H 2.66 -2.53 -1.89 0.00 -0.01 0.01
H 2.37 -2.52 -3.65 0.00 0.01 0.00